Isomers (computed, gas phase, 298.15 K)

C9H12O2 (±0.009 eV):

isomer	enthalpy above the lowest of these (eV)
C=C[C@H]1CCC(=O)[C@H](C=O)C1	0.001
C=C[C@H]1CCC(=O)[C@@H](C=O)C1	0.000

C11H14OS (±0.02 eV):

isomer	enthalpy above the lowest of these (eV)
c1csc([C@H]2CC[C@@H]([C@H]3CO3)C2)c1	1.095
S[C@H]1CC[C@H](Oc2ccccc2)C1	0.000

C16H32BNO5S (±0.015 eV):

isomer	enthalpy above the lowest of these (eV)
CCC[C@H]1CCO[C@H](S(=O)(=O)[C@H]2[C@H](C)CC[C@H](B(O)O)CN2C)C1	0.000
CCC[C@H]1CCO[C@H](S(=O)(=O)[C@@H]2[C@H](C)CC[C@@H](B(O)O)CN2C)C1	0.249
CCC[C@H]1CCO[C@@H](S(=O)(=O)[C@H]2[C@@H](C)CC[C@H](B(O)O)CN2C)C1	0.154
CCC[C@H]1CCO[C@H](S(=O)(=O)[C@H]2[C@@H](C)CC[C@@H](B(O)O)CN2C)C1	0.206

C6H6ClN (±0.016 eV):

isomer	enthalpy above the lowest of these (eV)
CC#C/N=C/C=C/Cl	2.807
Cc1ccc(Cl)nc1	0.000
C#C/C=C/C=N/CCl	2.817

C17H17BrN4OS (±0.015 eV):

isomer	enthalpy above the lowest of these (eV)
Cc1ccc(Br)c2nn([C@H](C/C=N\c3ccsn3)OC3CC3)cc12	0.026
Cc1ccc(Br)c2nn([C@H](C/C=N/c3ccsn3)OC3CC3)cc12	0.000

C8H5F3N2O3 (±0.03 eV):

isomer	enthalpy above the lowest of these (eV)
CC(=O)c1cc(C(=O)O)nc(C(F)(F)F)n1	0.000
O=C(CC(F)(F)F)c1ccc([N+](=O)[O-])cn1	3.132